# Bonds broken and formed (calculated, gas phase, 298.15 K, bond dissociation enthalpies in kJ/mol, from a machine-learned potential, ±2 kJ/mol)

CC(O)c1ccc(N)cc1 + hydrogen peroxide (OO) -> CC(O)O + Nc1ccc(O)cc1; broken C-C in CC(O)c1ccc(N)cc1 418.8, O-O in hydrogen peroxide (OO) 209.5; formed C-O in CC(O)O 418.7, C-O in Nc1ccc(O)cc1 462.2; ΔH 628.3 - 880.9 = -252.6 kJ/mol